Tautomeric equilibria, calculated (gas phase, 298.15 K, machine-learned potential, ±0.4 kcal/mol):

tautomer A: tautomer B, ΔH (A to B) (kcal/mol), ΔG (A to B) (kcal/mol)
- CN(C)CC(=O)S(C)=O: CN(C)C=C(O)S(C)=O, 3.6, 3.8